**Enthalpies of isomers, computed (isolated molecules, 298.15 K)**

**C4H11FN2 (±1.4 kJ/mol)**

isomer: ΔH relative to the lowest isomer listed (kJ/mol)
- NCC[C@@H](F)CN: 0
- NCC[C@@H](N)CF: 5
- NCC(CN)CF: 14
- CN(C)CNCF: 46
- CN(C)[C@@H](N)CF: 48

**C4H4N2O4 (±0.8 kJ/mol)**

- O=C[C@@H]1C(=O)N[C@H]1[N+](=O)[O-]: 0
- O=C[C@@H]1C(=O)N[C@@H]1[N+](=O)[O-]: 11

**C10H18O4 (±1 kJ/mol)**

- COC[C@@H]1CCC[C@H](OC)[C@H]1C(=O)O: 0
- COC[C@@H]1CCC[C@@H](OC)[C@H]1C(=O)O: 2
- COC[C@@H]1CCC[C@@H](OC)[C@@H]1C(=O)O: 9
- COC[C@@H]1CCC[C@H](OC)[C@@H]1C(=O)O: 10

**C13H16O2 (±3 kJ/mol)**

- C=C[C@@H](C)OC/C=C/Oc1ccccc1: 0
- C=C[C@@H](OC/C=C/C1CC1)c1ccco1: 124

**C5H9N3S (±1.7 kJ/mol)**

- CSc1c[nH]c(CN)n1: 0
- CC(C)(C)c1nnsn1: 44
- CN[C@@H]1NC[C@H](C#N)S1: 65
- CC(C)Nc1cnns1: 91
- CC[C@@H](C)c1nnns1: 102
- Cc1sncc1CNN: 113
- CC#CNC(=S)NCN: 142
- C#CNC(=S)NN(C)C: 286

**C7H16N2S (±0.8 kJ/mol)**

- CS[C@@H](N)[C@H]1CCC[C@@H]1N: 0
- CS[C@@H](N)[C@H]1CCC[C@H]1N: 2
- CS[C@@H](N)[C@@H]1CCC[C@@H]1N: 3
- CS[C@@H](N)[C@@H]1CCC[C@H]1N: 4